Distorted molecules: calculated positions (Å) and forces (eV/Å, ±0.009); atoms in the order of the SMILES, hydrogens last

## O=C(O)C=S

Energy above the relaxed shape: 0.184 eV

7
positions, forces
O 1.576 0.031 0.979 3.209 -0.468 2.015
C 0.593 0.270 0.419 -4.039 -0.083 -2.827
O 0.053 1.473 0.251 1.008 0.965 0.814
C -0.227 -0.847 -0.272 1.679 0.517 1.359
S -1.563 -0.572 -1.052 -1.390 -0.019 -0.922
H -0.738 1.443 -0.289 -0.409 -0.430 -0.267
H 0.241 -1.801 -0.096 -0.058 -0.482 -0.173

## Fc1ccc(/C=N/CC2CCC2)cc1

Energy above the relaxed shape: 2.557 eV

28
positions, forces
F 1.612 -5.673 1.186 -0.264 1.643 -0.864
C 1.142 -4.454 0.669 -2.192 -4.548 2.773
C 1.937 -3.538 0.182 5.943 -1.293 -0.476
C 1.338 -2.454 -0.268 3.392 6.282 -3.070
C 0.025 -2.157 -0.080 0.666 3.938 -1.815
C -0.515 -0.822 -0.506 -0.606 0.926 -0.600
N 0.169 0.114 -1.105 -1.715 -1.923 0.442
C -0.568 1.336 -1.501 0.156 -1.427 6.861
C 0.054 2.398 -0.508 0.860 1.675 -6.162
C -0.667 3.791 -0.714 0.567 0.290 0.326
C -0.498 3.995 0.793 1.328 -1.131 0.788
C -0.299 2.421 0.885 1.690 0.166 3.753
C -0.762 -3.057 0.498 0.645 -1.134 -0.015
C -0.214 -4.245 0.822 0.051 -1.762 1.121
H 3.085 -3.722 0.153 -2.289 0.446 -0.123
H 2.103 -1.577 -0.806 -2.631 -2.498 1.624
H -1.650 -0.697 -0.300 1.577 -0.089 -0.332
H -1.677 1.251 -1.306 0.951 0.105 -0.275
H -0.346 1.505 -2.444 0.885 1.166 -4.400
H 1.180 2.624 -0.797 -2.097 -0.989 0.947
H -0.242 4.555 -1.376 -0.001 -0.338 0.113
H -1.704 3.662 -0.952 -0.604 -0.189 -0.252
H 0.487 4.443 1.021 -0.596 0.034 -0.102
H -1.262 4.422 1.420 -0.277 0.274 -0.053
H -1.208 1.906 1.101 -0.786 -0.337 0.069
H 0.509 2.002 1.604 -1.384 0.787 -0.952
H -1.739 -2.853 0.633 -3.172 0.467 0.619
H -0.809 -4.973 1.330 -0.094 -0.540 0.056